## Bonds broken and formed (computed, gas phase, 298.15 K, bond dissociation enthalpies in kcal/mol, ±0.5 kcal/mol)

O=C(O)CC(=O)C(=O)O + [H][H] (hydrogen) -> O (water) + O=CCC(=O)C(=O)O; broken O-C in O=C(O)CC(=O)C(=O)O 109.6, H-H in [H][H] (hydrogen) 104.1; formed O-H in O (water) 118.6, C-H in O=CCC(=O)C(=O)O 89.9; ΔH 213.7 - 208.5 = 5.2 kcal/mol

O=C(S)C(=O)[N+](=O)[O-] + [H][H] (hydrogen) -> O=CC(=O)[N+](=O)[O-] + S (hydrogen sulfide); broken C-S in O=C(S)C(=O)[N+](=O)[O-] 66.7, H-H in [H][H] (hydrogen) 104.1; formed C-H in O=CC(=O)[N+](=O)[O-] 81.1, S-H in S (hydrogen sulfide) 90.9; ΔH 170.8 - 172.0 = -1.2 kcal/mol

O=CC(=O)C(=O)CCO + C (methane) -> CC(=O)C(=O)CCO + C=O (formaldehyde); broken C-C in O=CC(=O)C(=O)CCO 66.9, C-H in C (methane) 104.7; formed C-C in CC(=O)C(=O)CCO 84.9, C-H in C=O (formaldehyde) 88.1; ΔH 171.6 - 173.0 = -1.4 kcal/mol

O=CC(=O)C(F)(F)F + S (hydrogen sulfide) -> O=C(S)C(F)(F)F + C=O (formaldehyde); broken C-C in O=CC(=O)C(F)(F)F 71.5, S-H in S (hydrogen sulfide) 90.9; formed C-S in O=C(S)C(F)(F)F 75.2, C-H in C=O (formaldehyde) 88.1; ΔH 162.4 - 163.3 = -0.9 kcal/mol